Enthalpies of homolysis (calculated, gas phase, 298.15 K, some bonds left out, machine-learned potential, ±0.5 kcal/mol):

CC(CN(C)C)OC(=O)CC=O:

{"bond": "C-N", "radicals_formed": "C[N]CC(C)OC(=O)CC=O + [CH3] (methyl radical)", "enthalpy_of_homolysis_kcal_per_mol": 79.0}
{"bond": "C-C", "radicals_formed": "[CH2]C(=O)OC(C)CN(C)C + [CH]=O (formyl radical)", "enthalpy_of_homolysis_kcal_per_mol": 79.0}
{"bond": "C-N", "radicals_formed": "[CH2]C(C)OC(=O)CC=O + C[N]C", "enthalpy_of_homolysis_kcal_per_mol": 80.9}
{"bond": "C-C", "radicals_formed": "C[CH]OC(=O)CC=O + [CH2]N(C)C", "enthalpy_of_homolysis_kcal_per_mol": 81.8}
{"bond": "C-C", "radicals_formed": "CC(CN(C)C)O[C]=O + [CH2]C=O", "enthalpy_of_homolysis_kcal_per_mol": 84.5}
{"bond": "C-H", "radicals_formed": "CC(CN(C)C)OC(=O)[CH]C=O + [H] (hydrogen atom)", "enthalpy_of_homolysis_kcal_per_mol": 91.0}
{"bond": "C-H", "radicals_formed": "CC(CN(C)C)OC(=O)C[C]=O + [H] (hydrogen atom)", "enthalpy_of_homolysis_kcal_per_mol": 91.0}
{"bond": "C-H", "radicals_formed": "CC([CH]N(C)C)OC(=O)CC=O + [H] (hydrogen atom)", "enthalpy_of_homolysis_kcal_per_mol": 91.2}
{"bond": "C-C", "radicals_formed": "[CH3] (methyl radical) + CN(C)C[CH]OC(=O)CC=O", "enthalpy_of_homolysis_kcal_per_mol": 91.6}
{"bond": "C-H", "radicals_formed": "[CH2]N(C)CC(C)OC(=O)CC=O + [H] (hydrogen atom)", "enthalpy_of_homolysis_kcal_per_mol": 92.1}
{"bond": "C-O", "radicals_formed": "C[CH]CN(C)C + [O]C(=O)CC=O", "enthalpy_of_homolysis_kcal_per_mol": 92.9}
{"bond": "C-H", "radicals_formed": "C[C](CN(C)C)OC(=O)CC=O + [H] (hydrogen atom)", "enthalpy_of_homolysis_kcal_per_mol": 97.7}
{"bond": "C-O", "radicals_formed": "CC([O])CN(C)C + O=[C]CC=O", "enthalpy_of_homolysis_kcal_per_mol": 99.1}
{"bond": "C-H", "radicals_formed": "[CH2]C(CN(C)C)OC(=O)CC=O + [H] (hydrogen atom)", "enthalpy_of_homolysis_kcal_per_mol": 102.4}

C=CNc1ccco1:

{"bond": "N-H", "radicals_formed": "C=C[N]c1ccco1 + [H] (hydrogen atom)", "enthalpy_of_homolysis_kcal_per_mol": 74.6}
{"bond": "C-N", "radicals_formed": "[CH]=C (vinyl radical) + [NH]c1ccco1", "enthalpy_of_homolysis_kcal_per_mol": 76.5}
{"bond": "C-N", "radicals_formed": "C=C[NH] + [c]1ccco1", "enthalpy_of_homolysis_kcal_per_mol": 95.3}
{"bond": "C-H", "radicals_formed": "C=[C]Nc1ccco1 + [H] (hydrogen atom)", "enthalpy_of_homolysis_kcal_per_mol": 107.1}
{"bond": "C-H", "radicals_formed": "[CH]=CNc1ccco1 + [H] (hydrogen atom)", "enthalpy_of_homolysis_kcal_per_mol": 112.2}
{"bond": "C-H", "radicals_formed": "C=CNc1[c]cco1 + [H] (hydrogen atom)", "enthalpy_of_homolysis_kcal_per_mol": 119.7}
{"bond": "C-H", "radicals_formed": "C=CNc1cc[c]o1 + [H] (hydrogen atom)", "enthalpy_of_homolysis_kcal_per_mol": 121.2}

CC(C)(C)CC(N)c1ccc([N+](=O)[O-])cc1:

{"bond": "C-C", "radicals_formed": "[CH2]C(C)(C)C + N[CH]c1ccc([N+](=O)[O-])cc1", "enthalpy_of_homolysis_kcal_per_mol": 67.1}
{"bond": "C-N", "radicals_formed": "CC(C)(C)C[CH]c1ccc([N+](=O)[O-])cc1 + [NH2] (amino radical)", "enthalpy_of_homolysis_kcal_per_mol": 71.3}
{"bond": "C-H", "radicals_formed": "CC(C)(C)C[C](N)c1ccc([N+](=O)[O-])cc1 + [H] (hydrogen atom)", "enthalpy_of_homolysis_kcal_per_mol": 75.9}
{"bond": "C-C", "radicals_formed": "[CH3] (methyl radical) + C[C](C)CC(N)c1ccc([N+](=O)[O-])cc1", "enthalpy_of_homolysis_kcal_per_mol": 84.5}
{"bond": "C-C", "radicals_formed": "C[C](C)C (tert-butyl radical) + [CH2]C(N)c1ccc([N+](=O)[O-])cc1", "enthalpy_of_homolysis_kcal_per_mol": 85.4}
{"bond": "C-C", "radicals_formed": "CC(C)(C)C[CH]N + O=[N+]([O-])c1cc[c]cc1", "enthalpy_of_homolysis_kcal_per_mol": 95.5}
{"bond": "C-H", "radicals_formed": "CC(C)(C)[CH]C(N)c1ccc([N+](=O)[O-])cc1 + [H] (hydrogen atom)", "enthalpy_of_homolysis_kcal_per_mol": 98.3}
{"bond": "N-H", "radicals_formed": "CC(C)(C)CC([NH])c1ccc([N+](=O)[O-])cc1 + [H] (hydrogen atom)", "enthalpy_of_homolysis_kcal_per_mol": 101.1}
{"bond": "C-H", "radicals_formed": "[CH2]C(C)(C)CC(N)c1ccc([N+](=O)[O-])cc1 + [H] (hydrogen atom)", "enthalpy_of_homolysis_kcal_per_mol": 101.4}
{"bond": "C-H", "radicals_formed": "CC(C)(C)CC(N)c1[c]cc([N+](=O)[O-])cc1 + [H] (hydrogen atom)", "enthalpy_of_homolysis_kcal_per_mol": 113.2}
{"bond": "C-H", "radicals_formed": "CC(C)(C)CC(N)c1c[c]c([N+](=O)[O-])cc1 + [H] (hydrogen atom)", "enthalpy_of_homolysis_kcal_per_mol": 115.4}

CC(C)C1CO1 (isopropyloxirane):

{"bond": "C-C", "radicals_formed": "[CH3] (methyl radical) + C[CH]C1CO1", "enthalpy_of_homolysis_kcal_per_mol": 86.5}
{"bond": "C-C", "radicals_formed": "C[CH]C (isopropyl radical) + [CH]1CO1", "enthalpy_of_homolysis_kcal_per_mol": 95.0}
{"bond": "C-H", "radicals_formed": "C[C](C)C1CO1 + [H] (hydrogen atom)", "enthalpy_of_homolysis_kcal_per_mol": 95.1}
{"bond": "C-H", "radicals_formed": "[CH2]C(C)C1CO1 + [H] (hydrogen atom)", "enthalpy_of_homolysis_kcal_per_mol": 101.9}
{"bond": "C-H", "radicals_formed": "CC(C)[C]1CO1 + [H] (hydrogen atom)", "enthalpy_of_homolysis_kcal_per_mol": 102.6}
{"bond": "C-H", "radicals_formed": "CC(C)C1[CH]O1 + [H] (hydrogen atom)", "enthalpy_of_homolysis_kcal_per_mol": 103.7}